Calculated proton affinities of C[Si](C)(C)CSCCCl (isolated molecules, 298.15 K, machine-learned potential, ±2 kJ/mol)

ion formed             atom  proton affinity (kJ/mol)
C[Si](C)(C)C[SH+]CCCl  S     867